**Conformers of C=CC[C@H](c1ccccc1)[S@](C)=O (computed, isolated molecules, atoms numbered as in the SMILES, hydrogens last, machine-learned potential, ±0.4 kJ/mol)**

{"conformer": "1", "shape": "C1-C2-C3-C4 -117°; C2-C3-C4-C5 -62°; C3-C4-C5-C6 -57°; C3-C4-S11-C12 175°", "delta_e_kj_per_mol": 0.0}
{"conformer": "2", "shape": "C1-C2-C3-C4 -114°; C2-C3-C4-C5 -172°; C3-C4-C5-C6 127°; C3-C4-S11-C12 171°", "delta_e_kj_per_mol": 1.3}
{"conformer": "3", "shape": "C1-C2-C3-C4 115°; C2-C3-C4-C5 -65°; C3-C4-C5-C6 124°; C3-C4-S11-C12 174°", "delta_e_kj_per_mol": 1.4}
{"conformer": "4", "shape": "C1-C2-C3-C4 113°; C2-C3-C4-C5 -173°; C3-C4-C5-C6 -56°; C3-C4-S11-C12 173°", "delta_e_kj_per_mol": 2.4}
{"conformer": "5", "shape": "C1-C2-C3-C4 -5°; C2-C3-C4-C5 -69°; C3-C4-C5-C6 132°; C3-C4-S11-C12 175°", "delta_e_kj_per_mol": 4.4}